Dissociation curves, computed (isolated molecules, molecules kept rigid in the shapes that they have in contact, zero with the same shapes far apart, from a machine-learned potential, ±0.4 kJ/mol):

**CN(C)C=S and CC#N (acetonitrile), S···H**

distance (Å),interaction energy (kJ/mol)
2.40,-18
2.60,-30
2.80,-32
3.00,-31
3.20,-28
3.50,-23
3.80,-18
4.30,-12
4.80,-9
5.80,-5
6.80,-3
8.80,-1

**OC1C=C1 and NC=O (formamide), H···O**

distance (Å),interaction energy (kJ/mol)
1.52,-18
1.72,-38
1.92,-43
2.12,-41
2.32,-35
2.62,-27
2.92,-20
3.42,-12
3.92,-7
4.92,-3
5.92,-2
7.92,-1

**OC(Cl)Cl and C=O (formaldehyde), H···O**

distance (Å),interaction energy (kJ/mol)
1.39,-10
1.59,-34
1.79,-39
1.99,-37
2.19,-31
2.49,-23
2.79,-17
3.29,-10
3.79,-6
4.79,-3
5.79,-1
7.79,-1

**O=N[C@@H](S)C[SiH3] and CC(N)=O (acetamide), S···O**

distance (Å),interaction energy (kJ/mol)
2.92,-13
3.12,-26
3.32,-29
3.52,-28
3.72,-24
4.02,-19
4.32,-14
4.82,-9
5.32,-6
6.32,-2
7.32,-1
9.32,0

**O=C(O)/C=C/Br and FC(F)F (fluoroform), O···C**

distance (Å),interaction energy (kJ/mol)
2.73,-6
2.93,-21
3.13,-24
3.33,-22
3.53,-19
3.83,-14
4.13,-10
4.63,-6
5.13,-4
6.13,-1
7.13,-1
9.13,0

**c1ccccc1 (benzene) and c1cc[nH]c1 (pyrrole), C···N**

distance (Å),interaction energy (kJ/mol)
3.13,-12
3.33,-19
3.53,-20
3.73,-19
3.93,-17
4.23,-14
4.53,-11
5.03,-7
5.53,-5
6.53,-2
7.53,-1
9.53,0